Bond lengths and angles (calculated, isolated molecules, atoms numbered as in the SMILES, hydrogens last)

**C#CCC(=O)C(=O)c1ccco1**

bond: length (Å)
C1#C2: 1.204
C2-C3: 1.454
C3-C4: 1.516
C4=O5: 1.205
C4-C6: 1.538
C6=O7: 1.216
C6-C8: 1.455
C8:C9: 1.369
C9:C10: 1.421
C10:C11: 1.360
C11:O12: 1.347
O12:C8: 1.364

angle: value (degrees)
C1-C2-C3: 180.0
C2-C3-C4: 113.1
C3-C4-O5: 124.4
C3-C4-C6: 113.4
O5-C4-C6: 122.1
C4-C6-O7: 118.6
C4-C6-C8: 118.4
O7-C6-C8: 123.0
C6-C8-C9: 134.4
C6-C8-O12: 115.5
C9-C8-O12: 110.0
C8-C9-C10: 106.2
C9-C10-C11: 105.9
C10-C11-O12: 111.3

**C=Cc1ccc(C(F)F)cc1**

bond: length (Å)
C1=C2: 1.336
C2-C3: 1.468
C3:C4: 1.396
C4:C5: 1.390
C5:C6: 1.389
C6-C7: 1.499
C7-F8: 1.360
C7-F9: 1.358
C6:C10: 1.395
C10:C11: 1.385
C11:C3: 1.400

angle: value (degrees)
C1-C2-C3: 126.5
C2-C3-C4: 118.9
C2-C3-C11: 122.9
C4-C3-C11: 118.2
C3-C4-C5: 121.3
C4-C5-C6: 119.8
C5-C6-C7: 120.6
C5-C6-C10: 119.7
C7-C6-C10: 119.7
C6-C7-F8: 110.5
C6-C7-F9: 110.8
F8-C7-F9: 107.3
C6-C10-C11: 120.3
C10-C11-C3: 120.8

**C[Si](C)(C)[C@@H]1CC[C@H](C2CC2)C1**

bond: length (Å)
C1-Si2: 1.870
Si2-C3: 1.870
Si2-C4: 1.872
Si2-C5: 1.874
C5-C6: 1.560
C6-C7: 1.536
C7-C8: 1.528
C8-C9: 1.500
C9-C10: 1.502
C10-C11: 1.506
C8-C12: 1.529
C12-C5: 1.542
C11-C9: 1.502

angle: value (degrees)
C1-Si2-C3: 109.8
C1-Si2-C4: 109.4
C1-Si2-C5: 109.8
C3-Si2-C4: 109.5
C3-Si2-C5: 109.1
C4-Si2-C5: 109.4
Si2-C5-C6: 113.9
Si2-C5-C12: 114.5
C6-C5-C12: 104.9
C5-C6-C7: 105.7
C6-C7-C8: 104.6
C7-C8-C9: 114.5
C7-C8-C12: 101.9
C9-C8-C12: 114.8

**C#C/C(O)=C\C(=O)Cc1ccc(N)cc1**

bond: length (Å)
C1#C2: 1.207
C2-C3: 1.426
C3-O4: 1.361
C3=C5: 1.345
C5-C6: 1.471
C6=O7: 1.217
C6-C8: 1.519
C8-C9: 1.508
C9:C10: 1.392
C10:C11: 1.390
C11:C12: 1.394
C12-N13: 1.397
C12:C14: 1.397
C14:C15: 1.386
C15:C9: 1.396

angle: value (degrees)
C1-C2-C3: 172.4
C2-C3-O4: 115.2
C2-C3-C5: 126.0
O4-C3-C5: 118.8
C3-C5-C6: 123.9
C5-C6-O7: 123.6
C5-C6-C8: 115.0
O7-C6-C8: 121.4
C6-C8-C9: 110.3
C8-C9-C10: 121.9
C8-C9-C15: 120.0
C10-C9-C15: 118.0
C9-C10-C11: 121.3
C10-C11-C12: 120.4

**O=C(/C=C\c1ccc(C(F)(F)F)cc1)CCl**

bond: length (Å)
O1=C2: 1.213
C2-C3: 1.479
C3=C4: 1.345
C4-C5: 1.469
C5:C6: 1.399
C6:C7: 1.384
C7:C8: 1.393
C8-C9: 1.499
C9-F10: 1.340
C9-F11: 1.336
C9-F12: 1.339
C8:C13: 1.387
C13:C14: 1.389
C2-C15: 1.519
C15-Cl16: 1.781
C14:C5: 1.397

angle: value (degrees)
O1-C2-C3: 125.0
O1-C2-C15: 119.1
C3-C2-C15: 115.9
C2-C3-C4: 128.0
C3-C4-C5: 130.8
C4-C5-C6: 123.4
C4-C5-C14: 117.7
C6-C5-C14: 118.8
C5-C6-C7: 120.4
C6-C7-C8: 120.0
C7-C8-C9: 118.7
C7-C8-C13: 120.4
C9-C8-C13: 120.9
C8-C9-F10: 111.5

**NCCC(=O)NCc1ccc(N)cc1**

bond: length (Å)
N1-C2: 1.468
C2-C3: 1.522
C3-C4: 1.521
C4=O5: 1.224
C4-N6: 1.351
N6-C7: 1.452
C7-C8: 1.507
C8:C9: 1.390
C9:C10: 1.391
C10:C11: 1.393
C11-N12: 1.400
C11:C13: 1.398
C13:C14: 1.386
C14:C8: 1.397

angle: value (degrees)
N1-C2-C3: 111.2
C2-C3-C4: 117.2
C3-C4-O5: 120.6
C3-C4-N6: 115.8
O5-C4-N6: 123.6
C4-N6-C7: 121.5
N6-C7-C8: 113.2
C7-C8-C9: 121.3
C7-C8-C14: 120.4
C9-C8-C14: 118.2
C8-C9-C10: 121.3
C9-C10-C11: 120.3
C10-C11-N12: 120.7
C10-C11-C13: 118.7